**Computed effects of one substituent (gas phase, 298.15 K, ±0.5 kcal/mol)**

**Bond dissociation enthalpy**

| substituent | molecule | product | bond dissociation enthalpy (kcal/mol) |
| --- | --- | --- | --- |
| amino | C=Cc1cccc(C(=O)CN)c1 | C=Cc1cccc(C(=O)[CH]N)c1 + [H] | 75.6 |
| dimethylamino | C=Cc1cccc(C(=O)CN(C)C)c1 | C=Cc1cccc(C(=O)[CH]N(C)C)c1 + [H] | 77.4 |
| vinyl | C=CCC(=O)c1cccc(C=C)c1 | C=C[CH]C(=O)c1cccc(C=C)c1 + [H] | 80.7 |
| acetamido | C=Cc1cccc(C(=O)CNC(C)=O)c1 | C=Cc1cccc(C(=O)[CH]NC(C)=O)c1 + [H] | 80.8 |
| mercapto | C=Cc1cccc(C(=O)CS)c1 | C=Cc1cccc(C(=O)[CH]S)c1 + [H] | 81.0 |
| methylthio | C=Cc1cccc(C(=O)CSC)c1 | C=Cc1cccc(C(=O)[CH]SC)c1 + [H] | 84.3 |
| phenyl | C=Cc1cccc(C(=O)Cc2ccccc2)c1 | C=Cc1cccc(C(=O)[CH]c2ccccc2)c1 + [H] | 84.5 |
| methoxy | C=Cc1cccc(C(=O)COC)c1 | C=Cc1cccc(C(=O)[CH]OC)c1 + [H] | 85.0 |
| ethynyl | C#CCC(=O)c1cccc(C=C)c1 | C#C[CH]C(=O)c1cccc(C=C)c1 + [H] | 85.7 |
| chloro | C=Cc1cccc(C(=O)CCl)c1 | C=Cc1cccc(C(=O)[CH]Cl)c1 + [H] | 90.2 |
| acetoxy | C=Cc1cccc(C(=O)COC(C)=O)c1 | C=Cc1cccc(C(=O)[CH]OC(C)=O)c1 + [H] | 90.4 |
| carbamoyl | C=Cc1cccc(C(=O)CC(N)=O)c1 | C=Cc1cccc(C(=O)[CH]C(N)=O)c1 + [H] | 91.8 |
| bromo | C=Cc1cccc(C(=O)CBr)c1 | C=Cc1cccc(C(=O)[CH]Br)c1 + [H] | 91.9 |
| isopropyl | C=Cc1cccc(C(=O)CC(C)C)c1 | C=Cc1cccc(C(=O)[CH]C(C)C)c1 + [H] | 92.0 |
| tert-butyl | C=Cc1cccc(C(=O)CC(C)(C)C)c1 | C=Cc1cccc(C(=O)[CH]C(C)(C)C)c1 + [H] | 92.3 |
| benzyl | C=Cc1cccc(C(=O)CCc2ccccc2)c1 | C=Cc1cccc(C(=O)[CH]Cc2ccccc2)c1 + [H] | 92.3 |
| acetyl | C=Cc1cccc(C(=O)CC(C)=O)c1 | C=Cc1cccc(C(=O)[CH]C(C)=O)c1 + [H] | 92.8 |
| aminomethyl | C=Cc1cccc(C(=O)CCN)c1 | C=Cc1cccc(C(=O)[CH]CN)c1 + [H] | 93.4 |
| methoxycarbonyl | C=Cc1cccc(C(=O)CC(=O)OC)c1 | C=Cc1cccc(C(=O)[CH]C(=O)OC)c1 + [H] | 96.6 |
| H | C=Cc1cccc(C(C)=O)c1 | [CH2]C(=O)c1cccc(C=C)c1 + [H] | 96.6 |

**Deprotonation enthalpy**

| substituent | molecule | product | deprotonation enthalpy (kcal/mol) |
| --- | --- | --- | --- |
| nitro | C=CC(C)CC[N+](=O)[O-] | C=CC(C)C[CH-][N+](=O)[O-] | 353.8 |
| formyl | C=CC(C)CCC=O | C=CC(C)C[CH-]C=O | 361.5 |
| acetyl | C=CC(C)CCC(C)=O | C=CC(C)C[CH-]C(C)=O | 364.0 |
| carboxy | C=CC(C)CCC(=O)O | C=CC(C)C[CH-]C(=O)O | 366.4 |
| methylsulfonyl | C=CC(C)CCS(C)(=O)=O | C=CC(C)C[CH-]S(C)(=O)=O | 366.5 |
| methoxycarbonyl | C=CC(C)CCC(=O)OC | C=CC(C)C[CH-]C(=O)OC | 368.7 |
| cyano | C=CC(C)CCC#N | C=CC(C)C[CH-]C#N | 372.8 |
| carbamoyl | C=CC(C)CCC(N)=O | C=CC(C)C[CH-]C(N)=O | 373.5 |

**Proton affinity**

| substituent | molecule | product | proton affinity (kcal/mol) |
| --- | --- | --- | --- |
| nitro | O=CCOC(=O)C(O)[N+](=O)[O-] | O=CCOC(=[OH+])C(O)[N+](=O)[O-] | 186.5 |
| fluoro | O=CCOC(=O)C(O)F | O=CCOC(=[OH+])C(O)F | 189.7 |
| trifluoromethyl | O=CCOC(=O)C(O)C(F)(F)F | O=CCOC(=[OH+])C(O)C(F)(F)F | 190.5 |
| chloro | O=CCOC(=O)C(O)Cl | O=CCOC(=[OH+])C(O)Cl | 191.2 |
| hydroxy | O=CCOC(=O)C(O)O | O=CCOC(=[OH+])C(O)O | 196.1 |
| methylsulfonyl | CS(=O)(=O)C(O)C(=O)OCC=O | CS(=O)(=O)C(O)C(=[OH+])OCC=O | 196.4 |
| formyl | O=CCOC(=O)C(O)C=O | O=CCOC(=[OH+])C(O)C=O | 196.9 |
| ethynyl | C#CC(O)C(=O)OCC=O | C#CC(O)C(=[OH+])OCC=O | 197.8 |
| H | O=CCOC(=O)CO | O=CCOC(=[OH+])CO | 198.0 |
| methoxy | COC(O)C(=O)OCC=O | COC(O)C(=[OH+])OCC=O | 198.4 |
| methylthio | CSC(O)C(=O)OCC=O | CSC(O)C(=[OH+])OCC=O | 199.4 |
| methyl | CC(O)C(=O)OCC=O | CC(O)C(=[OH+])OCC=O | 200.8 |
| vinyl | C=CC(O)C(=O)OCC=O | C=CC(O)C(=[OH+])OCC=O | 201.1 |
| isopropyl | CC(C)C(O)C(=O)OCC=O | CC(C)C(O)C(=[OH+])OCC=O | 201.3 |
| dimethylamino | CN(C)C(O)C(=O)OCC=O | CN(C)C(O)C(=[OH+])OCC=O | 201.7 |
| ethyl | CCC(O)C(=O)OCC=O | CCC(O)C(=[OH+])OCC=O | 201.8 |
| methoxycarbonyl | COC(=O)C(O)C(=O)OCC=O | COC(=O)C(O)C(=[OH+])OCC=O | 201.8 |
| tert-butyl | CC(C)(C)C(O)C(=O)OCC=O | CC(C)(C)C(O)C(=[OH+])OCC=O | 202.9 |
| phenyl | O=CCOC(=O)C(O)c1ccccc1 | O=CCOC(=[OH+])C(O)c1ccccc1 | 203.6 |
| benzyl | O=CCOC(=O)C(O)Cc1ccccc1 | O=CCOC(=[OH+])C(O)Cc1ccccc1 | 204.7 |